Computed positions (Å), relaxed molecules. Atoms in no particular order

atom x y z
C1 -0.632 0.338 1.536
C2 -1.336 0.038 4.198
C3 0.438 0.401 -3.943
H4 -2.713 1.649 3.845
C5 -0.368 -0.784 3.635
H6 -0.527 -1.600 -4.057
H7 -2.071 1.912 1.456
C8 0.345 -1.073 -3.702
C9 -1.957 1.007 3.415
H10 0.716 -1.307 1.851
H11 -0.861 0.010 -2.189
H12 -0.370 0.891 -4.464
H13 0.110 -1.547 4.233
C14 -1.606 1.163 2.081
H15 1.421 0.813 -4.120
O16 -0.353 0.519 0.196
C17 0.147 -0.114 -2.555
N18 3.643 -0.355 -2.203
C19 -0.013 -0.646 2.296
H20 -1.608 -0.076 5.237
C21 0.913 0.262 -0.211
H22 1.690 0.331 0.540
H23 1.267 -1.636 -3.721
C24 2.548 -0.190 -1.860
C25 1.176 -0.006 -1.499

Bonds of each atom but hydrogen, with their lengths:
C1: C14 1.388, O16 1.381, C19 1.389
C2: C5 1.389, C9 1.392, H20 1.080
C3: C8 1.496, H12 1.079, H15 1.080, C17 1.509
C5: C2 1.389, H13 1.081, C19 1.392
C8: C3 1.496, H6 1.079, C17 1.508, H23 1.080
C9: C2 1.392, H4 1.081, C14 1.388
C14: C1 1.388, H7 1.081, C9 1.388
O16: C1 1.381, C21 1.354
C17: C3 1.509, C8 1.508, H11 1.080, C25 1.478
N18: C24 1.159
C19: C1 1.389, C5 1.392, H10 1.080
C21: O16 1.354, H22 1.083, C25 1.342
C24: N18 1.159, C25 1.431
C25: C17 1.478, C21 1.342, C24 1.431

Double bond: C21=C25
Triple bond: N18#C24
Aromatic bonds: C1:C14, C1:C19, C2:C5, C2:C9, C5:C19, C9:C14

SMILES: N#C/C(=C/Oc1ccccc1)C1CC1

Atoms in the order of the SMILES: N18, C24, C25, C21, O16, C1, C19, C5, C2, C9, C14, C17, C8, C3

atom x y z
H1 1.351 1.044 1.603
H2 -1.587 -0.934 0.407
C3 1.099 0.345 0.813
N4 0.937 -2.124 0.334
C5 -1.399 1.934 -1.156
H6 -3.170 0.677 -1.165
H7 -1.576 2.819 -1.739
C8 -0.139 0.649 0.081
C9 1.614 -1.018 0.894
H10 0.484 -1.868 -0.532
C11 -1.333 0.013 -0.038
H12 2.206 -1.285 1.760
O13 -0.168 1.834 -0.592
O14 2.249 -0.064 0.034
C15 -2.157 0.854 -0.851
H16 1.586 -2.876 0.146

Bonds of each atom but hydrogen, with their lengths:
C3: H1 1.085, C8 1.470, C9 1.459, O14 1.448
N4: C9 1.413, H10 1.010, H16 1.011
C5: H7 1.074, O13 1.358, C15 1.354
C8: C3 1.470, C11 1.358, O13 1.363
C9: C3 1.459, N4 1.413, H12 1.082, O14 1.433
C11: H2 1.077, C8 1.358, C15 1.431
O13: C5 1.358, C8 1.363
O14: C3 1.448, C9 1.433
C15: C5 1.354, H6 1.075, C11 1.431

Aromatic bonds: C5:O13, C5:C15, C8:C11, C8:O13, C11:C15

SMILES: N[C@H]1O[C@H]1c1ccco1

Atoms in the order of the SMILES: N4, C9, O14, C3, C8, C11, C15, C5, O13